Enthalpies of isomers (calculated, isolated molecules, 298.15 K):

C7H13F (±0.8 kJ/mol)

| isomer | enthalpy above the lowest of these (kJ/mol) |
| --- | --- |
| C/C(=C\F)C(C)(C)C | 0 |
| C/C(=C/F)C(C)(C)C | 11 |

C13H19FN4O2 (±4 kJ/mol)

| isomer | enthalpy above the lowest of these (kJ/mol) |
| --- | --- |
| CN[C@@H]1C[C@@H](F)C[C@@]1(N)[C@@H](O)c1cnccc1C(N)=O | 0 |
| O=C(Nc1nnon1)[C@@H]1CCCC[C@H]2[C@H](CC[C@@H]2F)C1 | 245 |